# Computed effects of one substituent (gas phase, 298.15 K, machine-learned potential, ±0.02 eV)

## Bond dissociation enthalpy

substituent	molecule	product	bond dissociation enthalpy (eV)
ethynyl	C#CCC(=O)OC(C)=O	C#C[CH2] + CC(=O)O[C]=O	3.331
4-fluorophenyl	CC(=O)OC(=O)Cc1ccc(F)cc1	CC(=O)O[C]=O + [CH2]c1ccc(F)cc1	3.382
methylthio	CSCC(=O)OC(C)=O	[CH2]SC + CC(=O)O[C]=O	3.559
nitro	CC(=O)OC(=O)C[N+](=O)[O-]	CC(=O)O[C]=O + [CH2][N+](=O)[O-]	3.628
acetyl	CC(=O)CC(=O)OC(C)=O	[CH2]C(C)=O + CC(=O)O[C]=O	3.635
carboxy	CC(=O)OC(=O)CC(=O)O	CC(=O)O[C]=O + [CH2]C(=O)O	3.656
chloro	CC(=O)OC(=O)CCl	CC(=O)O[C]=O + [CH2]Cl	3.664
methoxycarbonyl	COC(=O)CC(=O)OC(C)=O	[CH2]C(=O)OC + CC(=O)O[C]=O	3.679
phenoxy	CC(=O)OC(=O)COc1ccccc1	CC(=O)O[C]=O + [CH2]Oc1ccccc1	3.730
acetoxy	CC(=O)OCC(=O)OC(C)=O	[CH2]OC(C)=O + CC(=O)O[C]=O	3.783
fluoromethyl	CC(=O)OC(=O)CCF	CC(=O)O[C]=O + [CH2]CF	3.887
2-oxopropyl	CC(=O)CCC(=O)OC(C)=O	[CH2]CC(C)=O + CC(=O)O[C]=O	3.996

substituent	molecule	product	bond dissociation enthalpy (eV)
trimethylsilyl	CSCC(O)[Si](C)(C)C	CSCC([O])[Si](C)(C)C + [H]	4.138
H	CSCCO	CSCC[O] + [H]	4.617
allyl	C=CCC(O)CSC	C=CCC([O])CSC + [H]	4.644
carboxymethyl	CSCC(O)CC(=O)O	CSCC([O])CC(=O)O + [H]	4.653
ethyl	CCC(O)CSC	CCC([O])CSC + [H]	4.673
4-(trifluoromethyl)phenyl	CSCC(O)c1ccc(C(F)(F)F)cc1	CSCC([O])c1ccc(C(F)(F)F)cc1 + [H]	4.674
2-furyl	CSCC(O)c1ccco1	CSCC([O])c1ccco1 + [H]	4.693

## Hydration of the carbonyl group with O

substituent	molecule	product	reaction enthalpy (eV)
methylsulfinyl	CS(=O)CC(=O)CCC#N	CS(=O)CC(O)(O)CCC#N	-0.383
propynyl	CC#CCC(=O)CCC#N	CC#CCC(O)(O)CCC#N	-0.331
4-fluorophenyl	N#CCCC(=O)Cc1ccc(F)cc1	N#CCCC(O)(O)Cc1ccc(F)cc1	-0.314
4-(trifluoromethyl)phenyl	N#CCCC(=O)Cc1ccc(C(F)(F)F)cc1	N#CCCC(O)(O)Cc1ccc(C(F)(F)F)cc1	-0.276
H	CC(=O)CCC#N	CC(O)(O)CCC#N	-0.252
methyl	CCC(=O)CCC#N	CCC(O)(O)CCC#N	-0.226
trimethylsilyl	C[Si](C)(C)CC(=O)CCC#N	C[Si](C)(C)CC(O)(O)CCC#N	-0.065